Distorted molecules, computed positions (Å) and forces (eV/Å, ±0.009). Atoms in the order of the SMILES, hydrogens last

# CN(C)C=C=CB(O)O

Energy above the relaxed shape: 3.714 eV

19
positions, forces
C -0.256 -1.512 -2.571 -0.901 7.940 3.612
N 0.388 -0.931 -1.186 -1.563 -2.035 -3.610
C 1.264 0.192 -1.584 -13.063 4.636 9.009
C -0.695 -0.684 -0.276 1.165 -4.310 -2.999
C -0.825 0.303 0.462 -1.149 7.870 4.739
C -0.886 1.368 1.337 3.156 -6.523 0.731
B -0.059 1.094 2.742 0.209 -0.992 -3.748
O 0.683 -0.064 2.845 -0.497 -0.868 0.030
O 0.109 2.137 3.550 1.352 -0.780 4.187
H -0.890 -2.190 -2.281 -3.690 -3.603 1.382
H 0.443 -1.906 -3.096 4.749 -2.336 -3.314
H -0.769 -0.653 -3.157 0.740 -1.323 1.043
H 0.556 1.037 -1.869 1.320 -0.768 -0.885
H 1.939 -0.098 -2.068 9.785 -3.833 -7.580
H 1.504 0.526 -0.610 1.492 0.729 0.904
H -1.401 -1.508 -0.079 0.479 0.119 -0.656
H -1.407 2.215 1.321 -2.308 3.117 -0.987
H 0.512 -0.798 2.192 0.029 1.655 0.956
H 0.575 1.793 4.430 -1.307 1.304 -2.814

# CN(C)/C=C\C=C\P(C)C

Energy above the relaxed shape: 0.150 eV

26
positions, forces
C -2.306 -3.729 0.141 0.018 0.000 0.001
N -1.980 -2.345 -0.137 0.078 0.041 -0.058
C -2.359 -1.416 0.902 3.163 0.941 -1.226
C -0.872 -2.122 -0.918 -0.022 -0.030 0.016
C 0.000 -1.085 -0.989 0.015 -0.003 0.000
C 0.149 0.099 -0.169 0.013 0.027 -0.013
C 1.070 1.053 -0.414 -0.019 -0.013 0.022
P 1.252 2.498 0.652 -0.005 -0.013 0.004
C 1.265 3.820 -0.627 -0.021 0.023 -0.017
C 3.065 2.424 0.963 0.002 0.036 -0.003
H -1.729 -4.130 0.982 -0.002 0.001 -0.007
H -3.364 -3.814 0.377 -0.016 -0.005 0.004
H -2.097 -4.335 -0.738 -0.011 0.008 0.013
H -2.435 -0.413 0.491 0.058 0.012 -0.012
H -3.258 -1.683 1.252 -3.363 -1.010 1.297
H -1.653 -1.406 1.739 0.077 0.032 -0.021
H -0.716 -2.925 -1.628 0.000 0.000 -0.007
H 0.718 -1.172 -1.796 -0.004 0.005 0.009
H -0.481 0.233 0.699 0.011 0.000 -0.007
H 1.727 0.947 -1.276 0.003 -0.007 -0.010
H 1.564 4.764 -0.172 -0.002 -0.011 0.003
H 1.953 3.587 -1.441 0.004 0.001 0.003
H 0.263 3.940 -1.036 0.015 -0.004 0.007
H 3.388 3.350 1.440 -0.004 -0.015 -0.003
H 3.627 2.290 0.037 0.006 0.000 -0.008
H 3.287 1.597 1.635 0.001 -0.017 0.013

# CNC(=O)CC(C)=O

Energy above the relaxed shape: 0.438 eV

17
positions, forces
C 2.459 1.128 -1.198 -0.007 0.001 0.007
N 1.383 0.610 -0.381 -0.064 0.078 -0.043
C 0.117 1.014 -0.587 0.173 0.008 -0.037
O -0.198 1.865 -1.403 -0.062 0.009 0.009
C -0.949 0.401 0.313 0.298 -0.317 0.139
C -0.775 -1.017 0.812 4.819 -2.141 0.868
C -2.048 -1.774 1.069 0.445 -0.091 0.076
O 0.422 -1.568 1.038 -5.632 2.552 -1.032
H 2.459 0.687 -2.194 -0.004 -0.002 -0.002
H 3.406 0.913 -0.711 -0.006 -0.008 0.002
H 2.342 2.203 -1.305 0.004 0.014 -0.004
H 1.518 -0.196 0.209 -0.016 -0.089 0.060
H -1.900 0.507 -0.205 -0.023 -0.060 0.000
H -1.017 1.031 1.207 0.007 -0.001 0.010
H -2.537 -1.978 0.116 0.029 0.013 -0.026
H -1.834 -2.707 1.580 -0.014 0.007 -0.017
H -2.737 -1.168 1.658 0.052 0.028 -0.008

# C=C[C@@H](C#CC)OC(=O)CNC(C)=O

Energy above the relaxed shape: 0.229 eV

27
positions, forces
C -1.864 -1.516 -3.027 -0.003 0.005 0.010
C -0.812 -1.075 -2.344 0.019 0.014 -0.003
C -0.738 0.263 -1.664 -0.068 -0.066 0.010
C -1.937 1.080 -1.796 0.009 -0.036 -0.008
C -2.926 1.756 -1.922 -0.413 0.923 -0.016
C -4.099 2.668 -2.055 -1.392 -5.451 -0.392
O -0.523 0.054 -0.237 0.018 0.004 -0.010
C 0.744 -0.143 0.132 -0.016 0.013 -0.007
O 1.688 -0.164 -0.621 -0.002 -0.001 0.001
C 0.838 -0.337 1.622 0.030 -0.041 -0.003
N 2.218 -0.505 1.984 -0.016 0.005 -0.018
C 2.573 -0.703 3.277 -0.028 0.010 0.009
C 4.049 -0.851 3.539 0.019 0.011 0.031
O 1.741 -0.748 4.167 0.009 0.000 -0.001
H -1.847 -2.488 -3.498 -0.004 0.004 -0.002
H -2.756 -0.914 -3.131 0.013 -0.010 -0.002
H 0.084 -1.674 -2.248 -0.007 -0.003 -0.001
H 0.129 0.807 -2.039 0.008 0.016 -0.005
H -3.866 3.639 -1.988 0.859 3.445 0.244
H -4.594 2.412 -3.025 0.407 0.553 0.659
H -4.839 2.348 -1.280 0.569 0.599 -0.482
H 0.242 -1.206 1.903 -0.004 0.011 0.004
H 0.392 0.521 2.125 -0.007 0.016 0.010
H 2.896 -0.479 1.242 0.003 0.001 -0.003
H 4.211 -1.771 4.094 0.001 -0.008 0.000
H 4.645 -0.865 2.630 0.002 0.002 -0.009
H 4.372 -0.023 4.167 -0.005 -0.014 -0.016

# OCC/C(CC(F)F)=N\O

Energy above the relaxed shape: 0.293 eV

19
positions, forces
O -1.669 -1.063 0.816 1.864 0.483 2.437
C -0.316 -1.490 1.171 -0.502 0.264 0.248
C 0.732 -1.012 0.183 0.371 0.392 -0.824
C 0.754 0.502 0.015 1.173 -0.456 2.516
C 0.257 1.165 -1.179 -0.425 1.490 -1.219
C -1.223 0.992 -1.435 0.605 -0.734 -0.851
F -1.643 1.780 -2.433 0.057 0.868 -0.409
F -1.460 -0.268 -1.900 0.007 -0.739 0.035
N 1.273 1.292 0.912 -0.300 -0.582 -0.588
O 1.812 0.584 2.010 -1.187 -1.990 -1.942
H -1.839 -1.448 -0.002 -0.607 -0.935 -2.163
H -0.086 -1.061 2.150 -0.312 -0.064 -0.207
H -0.245 -2.582 1.256 -0.234 0.168 -0.047
H 0.572 -1.459 -0.801 -0.248 0.026 0.022
H 1.740 -1.354 0.464 -0.369 0.177 0.320
H 0.434 2.260 -1.113 -0.004 -0.677 0.079
H 0.798 0.798 -2.061 -0.200 0.039 0.039
H -1.855 1.132 -0.603 -0.541 0.284 1.124
H 2.122 1.255 2.552 0.851 1.984 1.429

# OCn1cccc1

Energy above the relaxed shape: 6.718 eV

14
positions, forces
O -1.209 -1.707 1.400 3.832 -0.300 -1.987
C -1.323 -0.927 0.165 -1.109 -1.258 -1.089
N -0.251 0.078 -0.163 -4.267 -18.921 -7.335
C 0.930 -0.413 -0.893 -1.431 4.630 0.195
C 1.626 0.891 -0.821 3.191 -3.916 -5.136
C 0.948 1.709 0.100 13.762 9.607 -3.380
C 0.055 1.004 0.434 -12.075 8.843 16.994
H -0.251 -2.177 1.328 -3.382 1.586 0.309
H -1.539 -1.681 -0.784 1.234 1.974 2.232
H -2.271 -0.380 0.258 0.465 -0.034 0.261
H 0.676 -1.217 -1.585 0.867 0.482 -0.123
H 2.497 1.010 -1.698 -2.107 0.289 3.063
H 1.437 2.656 0.520 -1.338 -1.639 -0.631
H -0.802 1.417 1.546 2.357 -1.343 -3.375